A distorted molecule, calculated positions (Å), displacements from the relaxed shape (Å), forces (eV/Å, ±0.009) and work on the way back, half of force times distance (eV). Atoms in the order of the SMILES, hydrogens last

# CS(=O)(=O)[C@@](N)(O)CO

atom x y z dx dy dz Fx Fy Fz work
C1 -1.258 -0.655 -1.745 0.010 0.017 0.016 -1.240 -1.443 0.009 0.018
S2 -1.118 -0.495 0.018 0.015 0.003 0.030 -0.659 2.598 -1.191 0.019
O3 -1.426 -1.725 0.613 0.020 0.036 0.017 -0.408 -2.197 1.065 0.035
O4 -1.894 0.678 0.406 -0.020 0.001 0.025 0.631 -0.620 -0.214 0.009
C5 0.656 -0.150 0.333 0.007 0.010 0.007 0.082 -0.081 0.468 -0.002
N6 0.981 -0.566 1.660 0.024 0.002 0.011 -0.426 -0.515 -0.063 0.006
O7 1.324 -0.945 -0.593 -0.019 -0.021 0.035 -1.136 0.767 -1.424 0.022
C8 0.945 1.335 0.129 -0.007 0.010 0.001 0.185 0.226 -0.160 0.000
O9 0.346 2.133 1.120 -0.047 -0.001 -0.009 2.993 0.290 0.324 0.072
H10 -2.351 -0.821 -1.981 -0.019 -0.027 -0.030 1.155 0.284 0.506 0.022
H11 -0.693 -1.532 -2.091 0.013 0.013 -0.018 -0.100 0.468 0.233 0.000
H12 -0.930 0.244 -2.197 -0.030 0.013 0.044 0.365 0.809 -0.483 0.011
H13 0.400 -1.366 1.938 -0.004 0.003 0.007 0.357 0.323 -0.185 0.001
H14 0.804 0.180 2.306 -0.008 -0.018 0.011 -0.001 0.393 0.263 0.002
H15 2.018 -1.374 -0.147 -0.023 -0.004 -0.011 1.302 -0.763 0.990 0.019
H16 2.048 1.464 0.185 0.014 0.035 -0.002 -0.732 -0.020 0.022 0.005
H17 0.607 1.638 -0.875 -0.029 0.017 0.001 0.199 -0.163 0.179 0.004
H18 -0.569 2.050 1.063 -0.004 0.004 0.009 -2.567 -0.356 -0.338 -0.003

Sum of the work: 0.241 eV. Energy above the relaxed shape: 0.236 eV